Computed enthalpies of isomers (isolated molecules, 298.15 K)

**C7H10N2O (±1.9 kJ/mol)**

| isomer | relative enthalpy (kJ/mol) |
| --- | --- |
| CN(C)c1cnccc1O | 0.0 |
| COc1ccncc1CN | 11.6 |
| COc1cnccc1CN | 21.0 |

**C8H16N2O (±0.9 kJ/mol)**

| isomer | relative enthalpy (kJ/mol) |
| --- | --- |
| CN(C)/C(CC1CCC1)=N/O | 0.0 |
| CN(C)/C(CC1CCC1)=N\O | 13.8 |

**C5H7ClO3 (±0.8 kJ/mol)**

| isomer | relative enthalpy (kJ/mol) |
| --- | --- |
| O=C(/C=C(\O)Cl)CCO | 0.0 |
| O=C(/C=C(/O)Cl)CCO | 46.7 |

**C16H28OS (±1.2 kJ/mol)**

| isomer | relative enthalpy (kJ/mol) |
| --- | --- |
| C(C[C@@H]1CC[C@@H]2CCCC[C@@H]2C1)C[C@H]1CSCO1 | 0.0 |
| C(C[C@@H]1CC[C@@H]2CCCC[C@@H]2C1)C[C@@H]1CSCO1 | 7.1 |
| C(C[C@@H]1CC[C@@H]2CCCC[C@H]2C1)C[C@H]1CSCO1 | 11.0 |
| C(C[C@@H]1CC[C@H]2CCCC[C@@H]2C1)C[C@@H]1CSCO1 | 11.9 |